Computed enthalpies of isomers of C8H14N2O3 (isolated molecules, 298.15 K, from a machine-learned potential, ±1 kJ/mol)

| isomer | ΔH relative to the lowest isomer listed (kJ/mol) |
| --- | --- |
| CC(=O)[C@H]1CN[C@](/C=C/O)(NO)C1 | 24 |
| CC(=O)[C@H]1CN[C@@](/C=C/O)(NO)C1 | 18 |
| CC(=O)[C@H]1CN[C@@](/C=C\O)(NO)C1 | 1 |
| CC(=O)[C@H]1CN[C@](/C=C\O)(NO)C1 | 0 |